# Enthalpies of homolysis, computed (isolated molecules, 298.15 K, machine-learned potential, ±2 kJ/mol)

## Nc1ccc(C(=O)O)[nH]1

| bond | radicals formed | enthalpy of homolysis (kJ/mol) |
| --- | --- | --- |
| N-H | [NH]c1ccc(C(=O)O)[nH]1 + [H] | 337.7 |
| N-H | NC1=CC=C(C(=O)O)[N]1 + [H] | 350.1 |
| O-H | Nc1ccc(C([O])=O)[nH]1 + [H] | 432.5 |
| C-O | Nc1ccc([C]=O)[nH]1 + [OH] | 456.5 |
| C-N | [NH2] + O=C(O)c1cc[c][nH]1 | 458.8 |
| C-C | Nc1cc[c][nH]1 + O=[C]O | 496.1 |
| C-H | Nc1[c]cc(C(=O)O)[nH]1 + [H] | 502.1 |
| C-H | Nc1c[c]c(C(=O)O)[nH]1 + [H] | 502.1 |

## NC(=O)C1CCN(C(=O)O)C(=O)C1

| bond | radicals formed | enthalpy of homolysis (kJ/mol) |
| --- | --- | --- |
| C-C | N[C]=O + O=C(O)N1CC[CH]CC1=O | 354.2 |
| C-H | NC(=O)[C]1CCN(C(=O)O)C(=O)C1 + [H] | 383.4 |
| C-H | NC(=O)C1[CH]C(=O)N(C(=O)O)CC1 + [H] | 392.9 |
| C-H | NC(=O)C1C[CH]N(C(=O)O)C(=O)C1 + [H] | 394.2 |
| C-H | NC(=O)C1[CH]CN(C(=O)O)C(=O)C1 + [H] | 415.4 |
| C-N | [NH2] + O=[C]C1CCN(C(=O)O)C(=O)C1 | 419.0 |
| C-N | NC(=O)C1CC[N]C(=O)C1 + O=[C]O | 435.2 |
| N-H | [NH]C(=O)C1CCN(C(=O)O)C(=O)C1 + [H] | 470.7 |
| O-H | NC(=O)C1CCN(C([O])=O)C(=O)C1 + [H] | 471.9 |
| C-O | NC(=O)C1CCN([C]=O)C(=O)C1 + [OH] | 475.0 |

## C[Si](C)(C)CNC(=O)C(N)[SiH3]

| bond | radicals formed | enthalpy of homolysis (kJ/mol) |
| --- | --- | --- |
| C-Si | C[Si](C)(C)CNC(=O)[CH]N + [SiH3] | 285.2 |
| C-C | C[Si](C)(C)CN[C]=O + N[CH][SiH3] | 325.1 |
| C-N | C[Si](C)(C)CNC(=O)[CH][SiH3] + [NH2] | 335.7 |
| C-Si | C[Si](C)C + [CH2]NC(=O)C(N)[SiH3] | 344.6 |
| C-H | C[Si](C)(C)CNC(=O)[C](N)[SiH3] + [H] | 346.0 |
| C-H | C[Si](C)(C)[CH]NC(=O)C(N)[SiH3] + [H] | 368.8 |
| Si-H | C[Si](C)(C)CNC(=O)C(N)[SiH2] + [H] | 385.1 |
| C-Si | [CH3] + C[Si](C)CNC(=O)C(N)[SiH3] | 389.5 |
| C-N | C[Si](C)(C)C[NH] + NC([SiH3])[C]=O | 394.9 |
| C-N | [CH2][Si](C)(C)C + [NH]C(=O)C(N)[SiH3] | 395.4 |
| N-H | C[Si](C)(C)CNC(=O)C([NH])[SiH3] + [H] | 399.8 |
| C-H | [CH2][Si](C)(C)CNC(=O)C(N)[SiH3] + [H] | 423.0 |
| N-H | C[Si](C)(C)C[N]C(=O)C(N)[SiH3] + [H] | 423.9 |

## COC(=O)CC(=S)C1CCC1

| bond | radicals formed | enthalpy of homolysis (kJ/mol) |
| --- | --- | --- |
| C-C | CO[C]=O + [CH2]C(=S)C1CCC1 | 312.7 |
| C-H | COC(=O)CC(=S)[C]1CCC1 + [H] | 325.3 |
| C-C | [CH2]C(=O)OC + S=[C]C1CCC1 | 328.7 |
| C-H | COC(=O)[CH]C(=S)C1CCC1 + [H] | 344.1 |
| C-C | COC(=O)C[C]=S + [CH]1CCC1 | 367.5 |
| C-O | [CH3] + [O]C(=O)CC(=S)C1CCC1 | 369.5 |
| C-O | C[O] + O=[C]CC(=S)C1CCC1 | 414.2 |
| C-H | [CH2]OC(=O)CC(=S)C1CCC1 + [H] | 415.9 |
| C-H | COC(=O)CC(=S)C1C[CH]C1 + [H] | 420.2 |
| C-H | COC(=O)CC(=S)C1[CH]CC1 + [H] | 422.4 |

## O=CCCCC[N+](=O)[O-]

| bond | radicals formed | enthalpy of homolysis (kJ/mol) |
| --- | --- | --- |
| C-N | [CH2]CCCC=O + O=[N+][O-] | 263.1 |
| C-C | [CH2]C=O + [CH2]CC[N+](=O)[O-] | 349.7 |
| C-C | [CH]=O + [CH2]CCC[N+](=O)[O-] | 352.0 |
| C-H | O=[C]CCCC[N+](=O)[O-] + [H] | 375.5 |
| C-C | [CH2]CC=O + [CH2]C[N+](=O)[O-] | 381.2 |
| C-H | O=C[CH]CCC[N+](=O)[O-] + [H] | 381.5 |
| C-C | [CH2]CCC=O + [CH2][N+](=O)[O-] | 382.0 |
| C-H | O=CCCC[CH][N+](=O)[O-] + [H] | 407.2 |
| C-H | O=CC[CH]CC[N+](=O)[O-] + [H] | 416.1 |
| C-H | O=CCC[CH]C[N+](=O)[O-] + [H] | 416.3 |